# Calculated tautomeric equilibria (isolated molecules, 298.15 K, from a machine-learned potential, ±0.02 eV)

tautomer A: tautomer B, ΔH (A to B) (eV), ΔG (A to B) (eV), B at equilibrium (%)
O=CC1NCCCCC1OC(=O)c1ncon1: O=C(OC1CCCCNC1=CO)c1ncon1, 0.391, 0.354, <1
O=C1CC(C2CC2)C(=O)O1: O=C1OC(O)=CC1C1CC1, 0.902, 0.885, <1
O=C1CC(C2CC2)C(=O)O1: O=C1CC(C2CC2)=C(O)O1, 0.860, 0.851, <1
OB(O)c1n[nH]c2c1CCCC2: OB(O)c1[nH]nc2c1CCCC2, 0.118, 0.109, 1